Computed vibrations (isolated molecules, harmonic):

C1CC[C@H]2NCS[C@@]23CCNC[C@@H]3C1, C11H20N2S

Frequencies (harmonic, cm-1): 86, 114, 140, 184, 191, 220, 265, 269, 296, 324, 333, 390, 430, 450, 471, 500, 518, 545, 581, 599, 620, 700, 789, 797, 821, 837, 852, 862, 887, 908, 919, 953, 998, 1004, 1012, 1040, 1061, 1088, 1090, 1104, 1118, 1136, 1147, 1154, 1174, 1196, 1208, 1219, 1228, 1247, 1270, 1275, 1281, 1291, 1299, 1324, 1348, 1353, 1356, 1370, 1374, 1381, 1391, 1409, 1424, 1428, 1476, 1484, 1489, 1494, 1497, 1507, 1507, 1516, 1519, 1522, 2956, 2983, 3021, 3030, 3035, 3040, 3043, 3045, 3055, 3065, 3070, 3074, 3075, 3077, 3080, 3087, 3098, 3140, 3508, 3535
Zero-point energy: 811.6 kJ/mol
Entropy at 298.15 K (vibrations below 60 cm^-1 counted as 60): 447.6 J/(mol K)
Rotational constants (GHz): 0.764, 0.680, 0.494

C1CC[C@H]2NCS[C@@H]2CC1, C8H15NS

Frequencies (harmonic, cm-1): 70, 129, 146, 212, 252, 312, 315, 344, 413, 462, 499, 522, 575, 700, 740, 783, 793, 834, 868, 902, 910, 957, 963, 1022, 1034, 1061, 1068, 1107, 1140, 1150, 1159, 1172, 1181, 1240, 1245, 1270, 1287, 1292, 1319, 1327, 1350, 1368, 1376, 1390, 1395, 1402, 1410, 1483, 1489, 1492, 1495, 1506, 1508, 1512, 3002, 3013, 3022, 3026, 3030, 3036, 3042, 3063, 3075, 3077, 3078, 3083, 3091, 3143, 3494
Zero-point energy: 593.5 kJ/mol
Entropy at 298.15 K (vibrations below 60 cm^-1 counted as 60): 396.8 J/(mol K)
Rotational constants (GHz): 1.981, 0.905, 0.666

C1CC[C@H]2NCSC[C@@H]2C1, C8H15NS

Frequencies (harmonic, cm-1): 109, 132, 215, 283, 288, 318, 347, 358, 402, 443, 495, 520, 572, 686, 755, 769, 805, 849, 866, 867, 898, 941, 966, 994, 1052, 1067, 1079, 1098, 1123, 1138, 1155, 1162, 1191, 1228, 1242, 1269, 1289, 1304, 1310, 1326, 1344, 1354, 1374, 1380, 1388, 1398, 1400, 1468, 1475, 1490, 1492, 1495, 1499, 1508, 2984, 3003, 3010, 3014, 3021, 3026, 3027, 3050, 3064, 3078, 3082, 3089, 3094, 3124, 3503
Zero-point energy: 593.0 kJ/mol
Entropy at 298.15 K (vibrations below 60 cm^-1 counted as 60): 386.5 J/(mol K)
Rotational constants (GHz): 2.295, 0.814, 0.639

C1CC[C@H]2NCSCCC[C@H]2C1, C10H19NS

Frequencies (harmonic, cm-1): 62, 106, 153, 187, 204, 212, 256, 303, 312, 336, 361, 418, 442, 478, 507, 564, 594, 658, 680, 760, 778, 804, 814, 851, 874, 897, 929, 959, 964, 986, 1024, 1029, 1068, 1077, 1101, 1118, 1132, 1140, 1143, 1178, 1187, 1219, 1246, 1264, 1274, 1290, 1293, 1311, 1324, 1332, 1344, 1359, 1371, 1372, 1374, 1386, 1400, 1406, 1414, 1453, 1478, 1483, 1484, 1490, 1493, 1498, 1508, 1518, 2945, 2970, 3008, 3010, 3024, 3026, 3033, 3043, 3048, 3050, 3059, 3062, 3072, 3076, 3076, 3080, 3094, 3112, 3528
Zero-point energy: 743.7 kJ/mol
Entropy at 298.15 K (vibrations below 60 cm^-1 counted as 60): 434.8 J/(mol K)
Rotational constants (GHz): 1.427, 0.580, 0.488

C1CC[C@H]2NCSCCC[C@@H]2C1, C10H19NS

Frequencies (harmonic, cm-1): 78, 91, 121, 182, 202, 251, 273, 280, 324, 333, 364, 433, 436, 468, 494, 539, 549, 650, 677, 711, 762, 802, 838, 852, 868, 890, 932, 952, 968, 980, 1000, 1048, 1069, 1077, 1086, 1114, 1125, 1142, 1161, 1168, 1193, 1218, 1246, 1256, 1260, 1294, 1306, 1310, 1312, 1332, 1338, 1358, 1368, 1374, 1379, 1388, 1391, 1394, 1410, 1465, 1472, 1479, 1488, 1490, 1494, 1502, 1508, 1516, 2962, 3007, 3013, 3017, 3021, 3025, 3026, 3034, 3043, 3047, 3062, 3067, 3074, 3074, 3077, 3082, 3095, 3106, 3600
Zero-point energy: 743.3 kJ/mol
Entropy at 298.15 K (vibrations below 60 cm^-1 counted as 60): 436.2 J/(mol K)
Rotational constants (GHz): 1.458, 0.565, 0.466

C1CC[C@H]2NN[C@H](CO[C@H]3SCC[C@H]4CSCC[C@H]43)[C@H]2NC1, C16H29N3OS2

Frequencies (harmonic, cm-1): 15, 27, 33, 47, 85, 108, 122, 152, 155, 160, 192, 238, 243, 261, 272, 276, 286, 294, 302, 323, 338, 381, 393, 410, 424, 432, 443, 484, 509, 544, 564, 596, 634, 673, 682, 688, 698, 705, 728, 746, 809, 822, 833, 833, 849, 850, 869, 881, 896, 901, 932, 969, 971, 982, 997, 1004, 1030, 1047, 1052, 1057, 1060, 1079, 1082, 1090, 1094, 1108, 1119, 1126, 1135, 1145, 1155, 1165, 1184, 1189, 1206, 1207, 1218, 1233, 1239, 1250, 1261, 1269, 1277, 1279, 1293, 1308, 1314, 1316, 1324, 1326, 1332, 1334, 1341, 1367, 1367, 1372, 1387, 1392, 1392, 1399, 1404, 1407, 1414, 1415, 1423, 1445, 1465, 1472, 1473, 1481, 1484, 1491, 1496, 1500, 1502, 1507, 1511, 1527, 2973, 3002, 3004, 3006, 3009, 3010, 3013, 3017, 3021, 3021, 3027, 3029, 3029, 3033, 3042, 3051, 3054, 3063, 3069, 3076, 3091, 3094, 3096, 3100, 3107, 3109, 3471, 3491, 3522
Zero-point energy: 1190.5 kJ/mol
Entropy at 298.15 K (vibrations below 60 cm^-1 counted as 60): 615.1 J/(mol K)
Rotational constants (GHz): 0.385, 0.144, 0.125